Bond dissociation enthalpies of ClC1CCCCCC1 (calculated, gas phase, 298.15 K, from a machine-learned potential, ±1.9 kJ/mol)

{"bond": "C-H", "radicals_formed": "ClC1CC[CH]CCC1 + [H] (hydrogen atom)", "bond_dissociation_enthalpy_kj_per_mol": 401.2}
{"bond": "C-H", "radicals_formed": "ClC1C[CH]CCCC1 + [H] (hydrogen atom)", "bond_dissociation_enthalpy_kj_per_mol": 400.2}
{"bond": "C-H", "radicals_formed": "ClC1[CH]CCCCC1 + [H] (hydrogen atom)", "bond_dissociation_enthalpy_kj_per_mol": 397.8}
{"bond": "C-H", "radicals_formed": "Cl[C]1CCCCCC1 + [H] (hydrogen atom)", "bond_dissociation_enthalpy_kj_per_mol": 391.8}
{"bond": "C-Cl", "radicals_formed": "[Cl] (chlorine atom) + [CH]1CCCCCC1", "bond_dissociation_enthalpy_kj_per_mol": 348.2}